Bond dissociation enthalpies of CC(C)(C)c1ccccc1COC1(C(O)c2ccccn2)CCC1 (computed, isolated molecules, 298.15 K, from a machine-learned potential, ±3 kJ/mol)

bond	radicals formed	bond dissociation enthalpy (kJ/mol)
C-O	[CH2]c1ccccc1C(C)(C)C + [O]C1(C(O)c2ccccn2)CCC1	287
C-C	CC(C)(C)c1ccccc1CO[C]1CCC1 + O[CH]c1ccccn1	293
C-C	[CH3] + C[C](C)c1ccccc1COC1(C(O)c2ccccn2)CCC1	315
C-H	CC(C)(C)c1ccccc1COC1([C](O)c2ccccn2)CCC1 + [H]	334
C-H	CC(C)(C)c1ccccc1[CH]OC1(C(O)c2ccccn2)CCC1 + [H]	346
C-O	CC(C)(C)c1ccccc1COC1([CH]c2ccccn2)CCC1 + [OH]	368
C-O	CC(C)(C)c1ccccc1C[O] + OC([C]1CCC1)c1ccccn1	383
C-C	CC(C)(C)c1[c]cccc1 + [CH2]OC1(C(O)c2ccccn2)CCC1	388
C-C	C[C](C)C + OC(c1ccccn1)C1(OCc2[c]cccc2)CCC1	390
C-C	CC(C)(C)c1ccccc1COC1([CH]O)CCC1 + [c]1ccccn1	404
C-H	CC(C)(C)c1ccccc1COC1(C(O)c2ccccn2)[CH]CC1 + [H]	416
C-H	[CH2]C(C)(C)c1ccccc1COC1(C(O)c2ccccn2)CCC1 + [H]	417
C-H	CC(C)(C)c1ccccc1COC1(C(O)c2ccccn2)C[CH]C1 + [H]	419
O-H	CC(C)(C)c1ccccc1COC1(C([O])c2ccccn2)CCC1 + [H]	447
C-H	CC(C)(C)c1ccccc1COC1(C(O)c2ccc[c]n2)CCC1 + [H]	452
C-H	CC(C)(C)c1[c]cccc1COC1(C(O)c2ccccn2)CCC1 + [H]	460
C-H	CC(C)(C)c1ccc[c]c1COC1(C(O)c2ccccn2)CCC1 + [H]	469
C-H	CC(C)(C)c1ccccc1COC1(C(O)c2[c]cccn2)CCC1 + [H]	469
C-H	CC(C)(C)c1ccccc1COC1(C(O)c2c[c]ccn2)CCC1 + [H]	469
C-H	CC(C)(C)c1c[c]ccc1COC1(C(O)c2ccccn2)CCC1 + [H]	470
C-H	CC(C)(C)c1cc[c]cc1COC1(C(O)c2ccccn2)CCC1 + [H]	472
C-H	CC(C)(C)c1ccccc1COC1(C(O)c2cc[c]cn2)CCC1 + [H]	476